# Conformers (computed, gas phase, atoms numbered as in the SMILES, hydrogens last, machine-learned potential, ±0.1 kcal/mol)

## CP(C)(=O)c1cccc(OC(F)(F)F)c1

| conformer | shape | relative energy (kcal/mol) |
| --- | --- | --- |
| 1 | C1-P2-C5-C6 125°; C8-C9-O10-C11 -93°; C9-O10-C11-F12 -61° | 0.00 |
| 2 | C1-P2-C5-C6 -125°; C8-C9-O10-C11 -180°; C9-O10-C11-F12 180° | 0.30 |
| 3 | C1-P2-C5-C6 57°; C8-C9-O10-C11 -172°; C9-O10-C11-F12 -65° | 0.57 |
| 4 | C1-P2-C5-C6 -55°; C8-C9-O10-C11 0°; C9-O10-C11-F12 60° | 0.62 |

## CP(C)(=O)c1cccc([N+](=O)[O-])c1

| conformer | shape | relative energy (kcal/mol) |
| --- | --- | --- |
| 1 | C1-P2-C5-C6 -124°; C8-C9-N10-O11 -180° | 0.00 |
| 2 | C1-P2-C5-C6 -55°; C8-C9-N10-O11 0° | 1.10 |

## CP(C)(=O)c1cccc([SiH3])c1

| conformer | shape | relative energy (kcal/mol) |
| --- | --- | --- |
| 1 | C1-P2-C5-C6 -125° | 0.00 |
| 2 | C1-P2-C5-C6 -55° | 0.17 |

## C#CCNS(=O)(=O)c1cccc(Br)c1

| conformer | shape | relative energy (kcal/mol) |
| --- | --- | --- |
| 1 | C2-C3-N4-S5 88°; C3-N4-S5-O6 51°; N4-S5-C8-C9 99° | 0.00 |
| 2 | C2-C3-N4-S5 -178°; C3-N4-S5-O6 49°; N4-S5-C8-C9 94° | 1.10 |
| 3 | C2-C3-N4-S5 178°; C3-N4-S5-O6 29°; N4-S5-C8-C9 -73° | 1.71 |
| 4 | C2-C3-N4-S5 77°; C3-N4-S5-O6 19°; N4-S5-C8-C9 -80° | 1.71 |

## C#CCNS(=O)(=O)c1cccc(C#N)c1

| conformer | shape | relative energy (kcal/mol) |
| --- | --- | --- |
| 1 | C2-C3-N4-S5 178°; C3-N4-S5-O6 179°; N4-S5-C8-C9 -93° | 0.00 |
| 2 | C2-C3-N4-S5 76°; C3-N4-S5-O6 152°; N4-S5-C8-C9 -78° | 0.15 |
| 3 | C2-C3-N4-S5 179°; C3-N4-S5-O6 161°; N4-S5-C8-C9 -74° | 0.38 |
| 4 | C2-C3-N4-S5 -178°; C3-N4-S5-O6 -28°; N4-S5-C8-C9 -112° | 0.46 |

## C#CCNS(=O)(=O)c1cccc(C(=O)O)c1

| conformer | shape | relative energy (kcal/mol) |
| --- | --- | --- |
| 1 | C2-C3-N4-S5 87°; C3-N4-S5-O6 51°; N4-S5-C8-C9 -82°; C11-C12-C13-O14 1°; C12-C13-O15-H24 -180° | 0.00 |
| 2 | C2-C3-N4-S5 -86°; C3-N4-S5-O6 -51°; N4-S5-C8-C9 -101°; C11-C12-C13-O14 1°; C12-C13-O15-H24 180° | 0.04 |
| 3 | C2-C3-N4-S5 -180°; C3-N4-S5-O6 178°; N4-S5-C8-C9 -96°; C11-C12-C13-O14 -1°; C12-C13-O15-H24 179° | 1.21 |
| 4 | C2-C3-N4-S5 -177°; C3-N4-S5-O6 -179°; N4-S5-C8-C9 -90°; C11-C12-C13-O14 178°; C12-C13-O15-H24 -180° | 1.38 |
| 5 | C2-C3-N4-S5 180°; C3-N4-S5-O6 50°; N4-S5-C8-C9 99°; C11-C12-C13-O14 -178°; C12-C13-O15-H24 180° | 1.45 |